**Computed tautomeric equilibria (gas phase, 298.15 K, from a machine-learned potential, ±0.02 eV)**

{"tautomer_a": "NCc1ccc2nc(-c3ccccc3)[nH]c2c1", "tautomer_b": "NCc1ccc2[nH]c(-c3ccccc3)nc2c1", "delta_h_a_to_b_ev": 0.010, "delta_g_a_to_b_ev": 0.012}
{"tautomer_a": "CN(C[N+](=O)[O-])c1ccco1", "tautomer_b": "CN(C=[N+]([O-])O)c1ccco1", "delta_h_a_to_b_ev": 0.597, "delta_g_a_to_b_ev": 0.582}
{"tautomer_a": "Cc1nc(Cc2ccccc2)cs1", "tautomer_b": "C=C1NC(Cc2ccccc2)=CS1", "delta_h_a_to_b_ev": 0.965, "delta_g_a_to_b_ev": 0.987}
{"tautomer_a": "NC(=O)C=CCCO", "tautomer_b": "N=C(O)C=CCCO", "delta_h_a_to_b_ev": 0.544, "delta_g_a_to_b_ev": 0.511}